# Geometry, computed (isolated molecules, Å, at the energy minimum)

24
C9H13NS
S 1.982 -0.574 1.331
C 1.534 -0.303 -1.440
H 1.844 0.246 -2.333
H 0.003 -0.913 3.478
H -2.640 -2.109 -0.416
C -2.710 -0.001 -0.813
H 2.055 1.327 -0.104
H -0.359 0.077 1.380
C 2.291 0.270 -0.240
C 0.044 -0.215 -1.280
C -1.974 1.122 -1.179
C 0.519 0.339 1.964
C -0.608 1.012 -1.412
H 3.365 0.196 -0.410
H -0.209 -2.290 -0.818
H -3.772 0.082 -0.629
C -2.073 -1.231 -0.693
H 0.722 1.402 1.835
H -0.039 1.890 -1.694
C -0.705 -1.335 -0.926
H 1.828 -1.344 -1.578
N 0.269 0.054 3.352
H -2.463 2.080 -1.283
H 1.097 0.217 3.909
SMILES: NCSCCc1ccccc1

25
C7H14N2O2
H 2.403 3.038 0.131
C 2.509 2.029 -0.266
O -3.090 -1.471 2.468
H -0.115 -1.448 -2.150
H -3.797 -0.482 0.286
C -2.442 -1.439 1.439
O -0.029 -1.202 0.965
N -2.860 -0.841 0.299
H -0.815 -2.419 2.366
H -1.104 -2.947 0.679
C 0.242 -1.079 -0.345
H 1.660 -0.167 -1.625
N -0.487 -1.638 -1.227
H -2.372 -1.041 -0.561
C 1.443 -0.208 -0.556
H -0.886 1.341 -0.428
H 2.297 -0.669 -0.056
C -1.071 -2.099 1.363
H 3.379 1.570 0.204
H -0.078 2.901 -0.291
H 1.079 1.142 1.057
H 0.145 1.923 -1.741
H 2.708 2.112 -1.337
C 1.247 1.215 -0.019
C 0.034 1.880 -0.655
SMILES: CC(C)CC(=N)OCC(N)=O

49
C18H28N2O
H -3.286 2.616 -2.807
C -2.207 2.430 -2.804
H 3.082 -0.981 -3.133
C 2.091 -1.112 -2.696
C 2.474 0.850 -1.193
H -2.330 -1.051 -2.855
C -1.679 2.751 -1.409
H 0.421 -1.908 -0.780
C 3.099 -1.452 -0.444
C 0.395 -1.194 3.023
C -2.439 2.007 -0.308
H -3.455 0.033 -2.056
H -2.357 2.560 0.628
C 0.620 0.244 4.945
H -0.874 0.876 -3.454
H 1.373 -0.552 -3.292
H 1.834 -2.171 -2.753
H -1.344 0.637 0.740
H 0.841 1.214 5.368
H -3.502 2.012 -0.570
C 0.063 -2.254 3.865
H 3.486 0.984 -1.577
H 0.239 -0.671 6.852
H -1.685 -1.258 -0.669
C -1.592 -0.233 -1.043
C -1.942 1.005 -3.276
C 2.096 -0.628 -1.248
C 0.439 -1.416 1.572
H 0.270 -2.448 1.238
C -2.405 -0.100 -2.327
C 0.677 0.060 3.572
H 0.940 0.872 2.908
H -0.257 -2.893 5.888
N -2.036 0.638 0.005
H -1.804 3.822 -1.234
C 0.005 -2.068 5.242
H 2.812 -2.505 -0.413
C 0.283 -0.819 5.782
H -0.612 2.532 -1.338
H 2.439 1.221 -0.170
O -0.207 -0.054 -1.400
H -2.442 0.858 -4.235
H 1.792 1.445 -1.797
H -0.155 -3.226 3.439
H 4.082 -1.387 -0.911
H -1.772 3.121 -3.528
C 0.690 -0.841 -0.666
N 0.652 -0.476 0.742
H 3.185 -1.089 0.580
SMILES: CC(C)(C)[C@@H](/N=C/c1ccccc1)O[C@@H]1CCCCCN1

49
C18H28N2O
H -3.046 0.912 0.605
H -1.260 -1.032 -0.967
H 0.429 2.794 -1.517
O 0.146 0.436 -1.192
C 1.354 -2.607 2.673
H 3.321 -2.712 5.432
C -0.037 -3.189 -2.066
H -1.117 -3.304 -1.956
C -2.051 3.635 0.792
C 1.920 -3.086 3.845
C 2.881 -2.334 4.520
H -1.420 -1.200 -3.381
H 0.272 -3.745 -2.953
H 2.363 -2.020 -1.489
H -0.322 4.700 0.062
C 0.341 -1.718 -2.225
C -0.172 -0.929 -1.006
H 3.005 0.345 2.449
N 0.345 -1.501 0.221
H 2.146 -0.532 -2.423
H 1.613 -4.045 4.238
H 0.760 2.627 0.194
H 0.608 -3.175 2.136
C 3.273 -1.099 4.019
C -0.047 2.673 -0.542
H -3.638 3.625 -0.642
H -1.670 3.023 1.615
H -0.901 0.985 0.494
H -2.325 4.596 1.230
H -1.437 4.197 -1.178
C 1.856 -1.580 -2.348
C -3.315 3.009 0.203
H -4.087 1.252 -0.760
H -0.046 -0.125 -3.648
H 4.019 -0.514 4.538
H 1.487 0.173 0.629
C 1.166 -0.830 0.921
C 2.703 -0.617 2.845
H 0.441 -3.628 -1.194
H -2.082 1.842 -1.996
C -0.334 -1.160 -3.476
C -0.751 1.322 -0.538
H -0.044 -1.751 -4.346
C -0.955 3.870 -0.253
H -4.122 3.044 0.938
C -3.166 1.563 -0.264
C 1.744 -1.365 2.164
N -2.052 1.275 -1.158
H 2.201 -2.097 -3.244
SMILES: CC(C)(C)[C@@H](/N=C/c1ccccc1)O[C@H]1CCCCCN1

49
C18H28N2O
H -0.243 2.495 4.297
N -2.271 1.194 1.096
H -3.580 0.493 2.543
H 0.326 -4.197 -2.241
H 1.245 2.259 2.454
H 0.829 -2.932 0.561
H 2.425 -0.866 -2.159
H -3.067 1.042 0.493
H -0.874 -2.858 1.032
H 4.480 0.105 -1.195
C -0.378 -1.068 -0.987
H 0.639 -0.850 -0.646
H -0.992 1.393 -0.476
C 0.430 -3.116 -2.150
H -2.236 -2.527 -2.438
C 3.692 2.101 -1.116
H -2.065 -4.041 -1.534
H 0.230 -2.672 -3.125
O -1.307 -0.595 -0.041
H -0.063 0.786 3.969
C 2.470 0.190 -1.934
N -0.682 -0.433 -2.268
H -0.244 -4.289 0.205
C -1.970 -2.956 -1.474
C -2.505 0.629 2.425
H -2.372 1.233 4.480
H -2.672 -2.587 -0.729
H 1.023 0.901 0.601
H -0.258 0.947 -3.661
H 2.650 3.977 -1.191
H 0.602 3.005 -2.172
C -0.187 -3.201 0.261
H -2.050 -0.362 2.532
H 4.590 2.524 -0.688
H -0.242 2.907 1.784
C 0.200 2.021 2.246
C 2.602 2.917 -1.398
C -0.490 1.714 3.575
C 1.364 0.999 -2.198
C -1.099 0.759 0.408
H -2.456 2.553 3.319
H 0.257 -0.092 1.823
C 1.450 2.370 -1.950
C -2.007 1.575 3.509
C 0.162 0.846 1.268
H 1.466 -2.906 -1.876
C 3.629 0.740 -1.396
C -0.538 -2.590 -1.093
C 0.087 0.463 -2.746
SMILES: CC(C)(C)[C@@H](/N=C\c1ccccc1)O[C@@H]1CCCCCN1

49
C18H28N2O
H -1.182 1.413 -4.347
H 0.442 -0.744 -1.522
N -0.429 -0.340 -1.197
H 0.097 0.521 -5.138
H 4.060 1.477 2.231
C -3.032 -0.185 1.369
H 3.102 2.125 0.892
H -1.716 -0.941 -4.300
C -3.281 -2.575 1.229
H -3.852 -3.441 0.926
C 3.153 -0.615 0.728
H 2.660 -1.579 0.579
H 1.471 0.736 -2.993
C -2.068 -2.735 1.889
C 0.032 2.021 -2.011
N 0.139 1.248 2.054
H 1.122 2.222 -3.839
C -1.044 0.892 2.368
H -1.989 -1.476 -1.986
C -0.925 -0.595 -3.629
C -1.468 -0.541 -2.204
O 1.020 1.088 -0.082
H -1.011 1.396 -0.242
H -3.411 0.811 1.177
H -0.389 -1.750 2.793
H -0.938 2.447 -2.279
H -4.714 -1.165 0.472
H 2.497 2.250 2.544
H 3.252 -0.126 -0.240
H 1.707 0.138 3.771
C 0.660 1.418 -3.265
H -2.209 0.256 -2.102
H -0.146 -1.364 -3.655
C -0.358 0.716 -4.165
H -1.612 1.611 2.958
C 2.299 -0.439 3.060
H 4.152 -0.806 1.122
H 0.500 -0.570 1.000
C -3.765 -1.296 0.973
C 0.941 0.416 1.164
C -0.167 1.045 -0.847
C 2.366 0.257 1.703
H 1.864 -1.437 2.971
H 0.638 2.841 -1.626
C -1.328 -1.623 2.272
C 3.046 1.615 1.851
H 3.304 -0.551 3.467
H -1.697 -3.727 2.107
C -1.795 -0.338 1.997
SMILES: CC(C)(C)[C@@H](/N=C\c1ccccc1)O[C@H]1CCCCCN1